Conformers, computed (isolated molecules, atoms numbered as in the SMILES, hydrogens last, ±0.004 eV)

COC(=O)CO[SiH2]C(N)=O:

conformer  shape                                                                                                                     energy above the lowest (eV)
1          C1-O2-C3-O4 -1°; O2-C3-C5-O6 169°; C3-C5-O6-Si7 100°; C5-O6-Si7-C8 -97°; O6-Si7-C8-N9 7°; hydrogen bond N9-H···O4 1.99 Å  0.000
2          C1-O2-C3-O4 -2°; O2-C3-C5-O6 173°; C3-C5-O6-Si7 42°; C5-O6-Si7-C8 28°; O6-Si7-C8-N9 -155°                                 0.037

N#C/C=C/CCC(=O)O:

conformer  shape                                                                    energy above the lowest (eV)
1          C3-C4-C5-C6 -106°; C4-C5-C6-C7 72°; C5-C6-C7-O8 19°; C6-C7-O9-H16 -178°  0.000
2          C3-C4-C5-C6 117°; C4-C5-C6-C7 68°; C5-C6-C7-O8 6°; C6-C7-O9-H16 -179°    0.000
3          C3-C4-C5-C6 120°; C4-C5-C6-C7 179°; C5-C6-C7-O8 1°; C6-C7-O9-H16 -180°   0.018
4          C3-C4-C5-C6 0°; C4-C5-C6-C7 180°; C5-C6-C7-O8 0°; C6-C7-O9-H16 -180°     0.021
5          C3-C4-C5-C6 3°; C4-C5-C6-C7 70°; C5-C6-C7-O8 31°; C6-C7-O9-H16 -178°     0.030

COC(=O)[C@@H](Br)c1nsc(Cl)n1:

conformer  shape                                                  energy above the lowest (eV)
1          C1-O2-C3-O4 -1°; O2-C3-C5-Br6 -176°; C3-C5-C7-N8 133°  0.000
2          C1-O2-C3-O4 2°; O2-C3-C5-Br6 62°; C3-C5-C7-N8 110°     0.013
3          C1-O2-C3-O4 -3°; O2-C3-C5-Br6 167°; C3-C5-C7-N8 -25°   0.017
4          C1-O2-C3-O4 2°; O2-C3-C5-Br6 -5°; C3-C5-C7-N8 132°     0.020
5          C1-O2-C3-O4 2°; O2-C3-C5-Br6 -20°; C3-C5-C7-N8 135°    0.021

CC(C)(C)O[C@@H](O)c1ccccc1O:

conformer  shape                                                                                                                            energy above the lowest (eV)
1          C1-C2-O5-C6 70°; C2-O5-C6-O7 91°; O5-C6-O7-H25 61°; O5-C6-C8-C9 12°; C12-C13-O14-H30 -161°; hydrogen bond O14-H···O7 1.88 Å      0.000
2          C1-C2-O5-C6 -68°; C2-O5-C6-O7 136°; O5-C6-O7-H25 79°; O5-C6-C8-C9 151°; C12-C13-O14-H30 -167°; hydrogen bond O14-H···O5 1.77 Å   0.051
3          C1-C2-O5-C6 172°; C2-O5-C6-O7 150°; O5-C6-O7-H25 -52°; O5-C6-C8-C9 146°; C12-C13-O14-H30 -171°; hydrogen bond O14-H···O5 1.84 Å  0.076
4          C1-C2-O5-C6 69°; C2-O5-C6-O7 100°; O5-C6-O7-H25 -55°; O5-C6-C8-C9 98°; C12-C13-O14-H30 168°; hydrogen bond O14-H···O7 1.86 Å     0.109

N#CCOc1cccc(C(=O)O)c1:

conformer  shape                                                                           energy above the lowest (eV)
1          C2-C3-O4-C5 -74°; C3-O4-C5-C6 -176°; C8-C9-C10-O11 0°; C9-C10-O12-H19 179°      0.000
2          C2-C3-O4-C5 180°; C3-O4-C5-C6 -180°; C8-C9-C10-O11 -180°; C9-C10-O12-H19 -180°  0.006
3          C2-C3-O4-C5 -74°; C3-O4-C5-C6 7°; C8-C9-C10-O11 -1°; C9-C10-O12-H19 180°        0.011
4          C2-C3-O4-C5 73°; C3-O4-C5-C6 -5°; C8-C9-C10-O11 180°; C9-C10-O12-H19 -180°      0.012
5          C2-C3-O4-C5 180°; C3-O4-C5-C6 -180°; C8-C9-C10-O11 0°; C9-C10-O12-H19 -180°     0.027

CC(=O)O[C@@H]1C[N@]1CC(=O)O:

conformer  shape                                                                                                                          energy above the lowest (eV)
1          C1-C2-O4-C5 -179°; C2-O4-C5-C6 157°; C6-N7-C8-C9 -175°; N7-C8-C9-O10 165°; C8-C9-O11-H20 6°; hydrogen bond O11-H···N7 1.99 Å   0.000
2          C1-C2-O4-C5 -179°; C2-O4-C5-C6 -96°; C6-N7-C8-C9 107°; N7-C8-C9-O10 -166°; C8-C9-O11-H20 -2°; hydrogen bond O11-H···N7 1.95 Å  0.037
3          C1-C2-O4-C5 -176°; C2-O4-C5-C6 164°; C6-N7-C8-C9 -147°; N7-C8-C9-O10 129°; C8-C9-O11-H20 177°                                  0.038
4          C1-C2-O4-C5 -178°; C2-O4-C5-C6 -98°; C6-N7-C8-C9 -150°; N7-C8-C9-O10 10°; C8-C9-O11-H20 -178°                                  0.055
5          C1-C2-O4-C5 -179°; C2-O4-C5-C6 -97°; C6-N7-C8-C9 80°; N7-C8-C9-O10 -18°; C8-C9-O11-H20 177°                                    0.072